# Bond strengths, calculated (gas phase, 298.15 K, ±1.8 kJ/mol)

## C=C(C)C(C)=CO

bond,radicals formed,bond dissociation enthalpy (kJ/mol)
C-C,C=[C]C(C)=CO + [CH3] (methyl radical),377.0
C-C,C=[C]C + C[C]=CO,467.1
C-C,C=C(C)[C]=CO + [CH3] (methyl radical),398.6
C-O,[CH]=C(C)C(=C)C + [OH] (hydroxyl radical),455.7
C-H,[CH]=C(C)C(C)=CO + [H] (hydrogen atom),461.1
C-H,[CH2]C(=C)C(C)=CO + [H] (hydrogen atom),375.5
C-H,[CH2]C(=CO)C(=C)C + [H] (hydrogen atom),369.4
C-H,C=C(C)C(C)=[C]O + [H] (hydrogen atom),454.3
O-H,C=C(C)C(C)=C[O] + [H] (hydrogen atom),313.9

## C#CCC1CCC1 (propargylcyclobutane)

bond,radicals formed,bond dissociation enthalpy (kJ/mol)
C-C,[C]#C + [CH2]C1CCC1,521.1
C-C,C#C[CH2] + [CH]1CCC1,334.1
C-H,[C]#CCC1CCC1 + [H] (hydrogen atom),556.4
C-H,C#C[CH]C1CCC1 + [H] (hydrogen atom),369.9
C-H,C#CC[C]1CCC1 + [H] (hydrogen atom),416.2
C-H,C#CCC1[CH]CC1 + [H] (hydrogen atom),420.5
C-H,C#CCC1C[CH]C1 + [H] (hydrogen atom),418.9